**Conformers (calculated, isolated molecules, atoms numbered as in the SMILES, hydrogens last, from a machine-learned potential, ±0.4 kJ/mol)**

C[C@@H]1CO[C@@H](OC(F)(F)F)C[C@@H]2SCN[C@H]12

conformer: shape | energy above the lowest (kJ/mol)
- 1: O4-C5-O6-C7 -88°; C5-O6-C7-F8 -64°; hydrogen bond N15-H···O4 2.09 Å | 0.00
- 2: O4-C5-O6-C7 -87°; C5-O6-C7-F8 -66° | 14.06
- 3: O4-C5-O6-C7 -88°; C5-O6-C7-F8 -64° | 14.38

C[C@@H]1CO[C@@H](OC(F)(F)F)C[C@H]2SCN[C@H]12

- 1: O4-C5-O6-C7 -67°; C5-O6-C7-F8 73° | 0.00
- 2: O4-C5-O6-C7 -85°; C5-O6-C7-F8 59° | 0.44
- 3: O4-C5-O6-C7 -89°; C5-O6-C7-F8 176° | 11.00
- 4: O4-C5-O6-C7 52°; C5-O6-C7-F8 174° | 18.92
- 5: O4-C5-O6-C7 80°; C5-O6-C7-F8 -163° | 23.16

C[C@@H]1CO[C@@H](Oc2ccccc2)[C@@H]2SCNC[C@@H]21

- 1: O4-C5-O6-C7 -76°; C5-O6-C7-C8 16° | 0.00
- 2: O4-C5-O6-C7 -70°; C5-O6-C7-C8 9°; hydrogen bond N16-H···O4 2.10 Å | 13.39
- 3: O4-C5-O6-C7 -72°; C5-O6-C7-C8 -168° | 14.25
- 4: O4-C5-O6-C7 65°; C5-O6-C7-C8 98° | 19.65